## Calculated geometry (isolated molecules, Å, at the energy minimum)

### CCO[C@H]1CN[C@H](/C=N\C2(Cl)CCCCC2)[C@H](C)C1, C15H27ClN2O

Rotational constants (GHz): 0.685, 0.160, 0.152

46
C15H27ClN2O
C 2.36 0.01 0.52
H -0.91 4.76 0.54
H 2.68 -4.14 0.18
C 1.48 -2.51 -1.13
N -0.43 2.56 -0.78
C 0.85 -1.81 -2.33
H 3.01 -0.15 -0.35
N 0.90 -0.35 -2.24
H -0.21 -2.30 0.15
C 1.98 -4.73 -0.41
C -1.96 4.56 0.73
H 2.39 1.07 0.77
H -0.75 -0.16 -1.03
H -1.61 1.95 2.99
H -2.48 5.51 0.74
C -2.02 1.64 0.90
H 2.57 -5.43 -1.01
C 1.03 -5.49 0.48
O 1.27 -3.90 -1.32
H 1.86 -0.03 -2.30
H 0.46 -4.81 1.11
C -2.11 3.85 2.07
H 1.31 -2.46 1.03
C -2.51 3.70 -0.41
H 1.57 -6.18 1.13
H -1.56 0.65 0.87
Cl -2.67 1.36 -1.73
H 2.56 -2.30 -1.12
H -1.68 4.46 2.87
H -0.19 -2.12 -2.40
C -1.83 2.34 -0.44
H 1.35 -2.13 -3.24
C 0.93 -0.47 0.27
H 2.80 -0.54 1.35
H -2.35 4.19 -1.37
C 0.41 1.64 -1.01
C -1.45 2.48 2.04
H -0.37 2.59 1.91
H -3.18 3.73 2.30
C 0.84 -1.99 0.16
H 1.41 2.00 -1.26
H 0.34 -0.16 1.13
H -3.09 1.49 1.05
C 0.29 0.14 -1.00
H 0.32 -6.06 -0.12
H -3.59 3.54 -0.28

### CCO[C@H]1CN[C@H](C[C@H]2CN[C@]3(/C=N/O)C[C@@H](S)S[C@@H]23)C1, C14H25N3O2S2

Rotational constants (GHz): 0.512, 0.114, 0.110

46
C14H25N3O2S2
H -4.66 0.71 2.38
H -2.86 -0.73 2.19
H -0.18 1.69 1.41
C 1.22 -0.45 0.04
H 2.45 0.52 -1.51
C 2.84 -1.63 -1.34
H 2.76 -3.36 -0.02
O -1.92 3.33 -1.49
H 6.70 -1.33 -0.50
H -2.11 2.61 2.17
H -0.63 -1.27 -0.64
H 6.98 0.11 -1.50
C -2.53 -0.39 1.21
H -0.32 0.87 2.98
H 2.41 -1.52 1.29
H 5.18 -1.30 -2.49
C -1.00 -0.33 1.25
C -0.81 1.02 2.01
C 6.26 -0.39 -0.86
C 1.91 -0.41 -1.35
H 1.26 -3.02 -0.92
H 3.00 -2.05 -2.34
H 6.06 0.24 0.00
H -0.62 -1.16 1.84
S -3.53 -1.27 -0.00
C -4.97 -0.20 0.43
N -2.16 1.60 2.23
C -0.30 -0.39 -0.10
H -5.71 -0.81 0.95
C -2.97 1.07 1.14
C 2.11 -2.57 -0.40
C 4.99 -0.67 -1.61
O 4.09 -1.33 -0.75
H 1.17 -0.51 -2.14
C -2.68 1.73 -0.18
H -3.02 1.29 -1.11
H -0.56 0.48 -0.71
N 1.62 -1.72 0.69
C -4.48 0.96 1.33
N -2.07 2.85 -0.18
S -5.70 0.30 -1.16
H 1.55 0.38 0.66
H 4.55 0.27 -1.97
H -6.86 0.76 -0.65
H -5.02 1.88 1.09
H -1.46 4.16 -1.36

### CCO[C@H]1CN[C@@H](C[C@H]2CN[C@]3(/C=N/O)C[C@@H](S)S[C@H]23)C1, C14H25N3O2S2

Rotational constants (GHz): 0.318, 0.194, 0.138

46
C14H25N3O2S2
H 1.71 -0.05 -0.61
H 3.05 -2.83 -0.62
H -1.60 4.04 1.34
C 1.10 -2.09 -1.23
C -0.45 -0.40 -0.36
H -1.73 0.31 -1.94
H 1.17 -1.65 -5.47
H -2.49 1.53 2.35
C -1.07 1.04 3.88
H -0.85 2.58 -2.11
H -2.54 3.10 -0.65
H 1.04 3.88 0.87
H -0.57 -2.50 -2.31
N -0.28 -2.58 -1.34
H -0.70 0.14 3.39
N 1.03 -1.86 -3.63
C -1.04 3.20 0.92
O -0.62 2.33 1.96
H -2.14 -1.70 -0.90
C -1.14 -1.76 -0.48
H -2.02 2.90 3.36
C -0.71 2.01 -1.19
C -1.65 1.99 2.87
C -1.81 2.45 -0.17
H -1.82 0.75 4.61
H 0.61 -3.59 1.03
S 1.53 -1.38 1.37
H -0.03 0.35 -2.35
H 0.03 4.46 -0.47
S 2.79 -4.07 1.90
H -0.73 0.09 0.58
H 2.09 -4.05 3.04
H -1.22 -2.23 0.50
H 1.86 -4.10 -1.01
H -0.23 1.50 4.41
H 0.89 1.74 0.03
C 1.02 -0.83 -0.29
C 1.59 -3.14 0.92
O 1.78 -1.50 -4.75
C 0.23 3.61 0.19
N 0.58 2.45 -0.63
C -0.74 0.53 -1.54
C 2.00 -3.13 -0.54
H 2.73 -1.39 -2.59
H -2.35 1.60 0.24
C 1.70 -1.74 -2.56